Computed proton affinities of C=CCC(CC)OC(C)=O (isolated molecules, 298.15 K, from a machine-learned potential, ±0.5 kcal/mol)

{"ion_formed": "C=CCC(CC)OC(C)=[OH+]", "atom": "O", "proton_affinity_kcal_per_mol": 203.5}
{"ion_formed": "C=CCC(CC)[OH+]C(C)=O", "atom": "O", "proton_affinity_kcal_per_mol": 189.7}